Computed enthalpies of isomers of C14H12FN (gas phase, 298.15 K, machine-learned potential, ±0.011 eV)

isomer: ΔH relative to the lowest isomer listed (eV)
N/C=C/c1cccc(-c2ccc(F)cc2)c1: 0.019
N/C=C\c1cccc(-c2ccc(F)cc2)c1: 0.000